A distorted molecule: calculated positions (Å), displacements from the relaxed shape (Å), forces (eV/Å, ±0.009) and work on the way back, half of force times distance (eV); atoms in the order of the SMILES, hydrogens last

# N#C[C@H]1C[C@H]1/C=C/C(N)=O

{"atoms": ["N", "C", "C", "C", "C", "C", "C", "C", "N", "O", "H", "H", "H", "H", "H", "H", "H", "H"],
 "positions": [[2.819, -0.142, -0.017], [2.205, 0.433, 0.549], [1.097, 1.201, 1.532], [0.207, 2.045, 0.711], [-0.195, 0.886, 1.5], [-0.907, -0.252, 0.654], [-0.55, -0.45, -0.735], [-1.273, -1.764, -1.168], [-0.738, -2.071, -2.554], [-2.101, -2.534, -0.7], [1.697, 1.581, 2.478], [0.365, 2.037, -0.251], [0.08, 3.052, 1.29], [-0.828, 1.072, 2.466], [-1.472, -0.888, 1.202], [0.037, 0.16, -1.274], [-0.986, -2.95, -2.861], [0.205, -1.624, -2.795]],
 "displacements": [[0.041, 0.076, 0.044], [0.11, 0.02, -0.078], [-0.124, -0.004, 0.082], [-0.049, -0.097, -0.064], [0.088, -0.024, 0.067], [-0.083, -0.025, -0.01], [0.017, 0.063, -0.122], [-0.127, -0.023, 0.053], [-0.073, -0.042, -0.089], [-0.106, -0.113, -0.026], [0.051, 0.072, 0.084], [0.097, -0.121, 0.053], [-0.001, -0.04, 0.036], [-0.083, 0.01, 0.069], [-0.001, 0.026, 0.005], [-0.042, 0.058, -0.048], [-0.066, -0.029, -0.011], [0.015, -0.014, -0.017]],
 "forces": [[16.161, -14.649, -14.973], [-18.855, 15.709, 17.54], [11.44, 0.081, -0.478], [-0.394, 4.517, 7.001], [-9.834, -3.662, 0.302], [5.397, 3.351, -3.937], [-5.884, -3.893, 7.726], [2.043, -0.749, -4.78], [0.925, 3.942, 3.442], [1.286, 2.106, 0.257], [-1.621, -0.792, -2.125], [0.334, -0.045, -4.796], [-0.113, -1.73, -1.866], [1.406, -0.19, -1.853], [-1.871, -2.091, 1.069], [1.847, 1.595, -2.03], [-0.134, -2.094, -0.914], [-2.135, -1.407, 0.416]],
 "work": [[0.555], [1.564], [0.729], [0.433], [0.379], [0.246], [0.644], [0.248], [0.27], [0.19], [0.159], [0.108], [-0.001], [0.123], [0.024], [-0.056], [-0.04], [0.01]]}

Sum of the work: 5.585 eV. Energy above the relaxed shape: 5.398 eV